Conformers of C[C@]1(CS[C@H]2C[C@H]3CCC[C@H]3CCCN2)CCON1C(=O)O, calculated (isolated molecules, atoms numbered as in the SMILES, hydrogens last, ±0.1 kcal/mol)

conformer: shape | relative energy (kcal/mol)
1: C1-C2-C3-S4 -179°; C2-C3-S4-C5 -85°; C3-S4-C5-C6 -166°; O18-N19-C20-O21 -176°; N19-C20-O22-H50 -6°; hydrogen bond N15-H···O21 2.12 Å; hydrogen bond O22-H···O18 1.92 Å | 0.00
2: C1-C2-C3-S4 -66°; C2-C3-S4-C5 -114°; C3-S4-C5-C6 170°; O18-N19-C20-O21 -178°; N19-C20-O22-H50 176° | 5.44
3: C1-C2-C3-S4 -66°; C2-C3-S4-C5 124°; C3-S4-C5-C6 -42°; O18-N19-C20-O21 -174°; N19-C20-O22-H50 -6°; hydrogen bond O22-H···O18 1.92 Å | 6.27
4: C1-C2-C3-S4 -177°; C2-C3-S4-C5 -98°; C3-S4-C5-C6 160°; O18-N19-C20-O21 -168°; N19-C20-O22-H50 177° | 6.61
5: C1-C2-C3-S4 -63°; C2-C3-S4-C5 -103°; C3-S4-C5-C6 176°; O18-N19-C20-O21 4°; N19-C20-O22-H50 -177° | 7.41